Calculated enthalpies of homolysis of CC(C)(C)c1c[nH]c2cc(C#N)ccc12 (gas phase, 298.15 K, from a machine-learned potential, ±0.6 kcal/mol)

| bond | radicals formed | enthalpy of homolysis (kcal/mol) |
| --- | --- | --- |
| C-C | [CH3] (methyl radical) + C[C](C)c1c[nH]c2cc(C#N)ccc12 | 86.9 |
| C-C | C[C](C)C (tert-butyl radical) + N#Cc1ccc2[c]c[nH]c2c1 | 107.2 |
| C-C | CC(C)(C)c1c[nH]c2c[c]ccc12 + [C]#N | 135.5 |
| C-H | [CH2]C(C)(C)c1c[nH]c2cc(C#N)ccc12 + [H] (hydrogen atom) | 101.9 |
| C-H | CC(C)(C)c1[c][nH]c2cc(C#N)ccc12 + [H] (hydrogen atom) | 118.9 |
| N-H | CC(C)(C)C1=C[N]c2cc(C#N)ccc21 + [H] (hydrogen atom) | 91.9 |
| C-H | CC(C)(C)c1c[nH]c2[c]c(C#N)ccc12 + [H] (hydrogen atom) | 115.0 |
| C-H | CC(C)(C)c1c[nH]c2cc(C#N)[c]cc12 + [H] (hydrogen atom) | 114.7 |
| C-H | CC(C)(C)c1c[nH]c2cc(C#N)c[c]c12 + [H] (hydrogen atom) | 112.4 |